**Interaction energies of CC(=O)C=O and C#C (acetylene), C···C, calculated (isolated molecules, molecules kept rigid in the shapes that they have in contact, zero with the same shapes far apart, ±0.1 kcal/mol)**

distance (Å): interaction energy (kcal/mol)
2.82: -1.6
3.02: -3.0
3.22: -3.3
3.42: -3.1
3.62: -2.7
3.92: -2.1
4.22: -1.6
4.72: -1.0
5.22: -0.6
6.22: -0.2
7.22: -0.1
9.22: 0.0